Conformers of C#C[C@]12CCCC[C@@H]1CC[C@@H]2NS(=O)(=O)c1cocn1 (computed, isolated molecules, atoms numbered as in the SMILES, hydrogens last, ±0.1 kcal/mol)

{"conformer": "1", "shape": "C10-C11-N12-S13 82°; C11-N12-S13-O14 43°; N12-S13-C16-C17 124°; C2 on C3 axial; C11 on C3 equatorial; C9 on C8 equatorial", "energy_above_the_lowest_kcal_per_mol": 0.00}
{"conformer": "2", "shape": "C10-C11-N12-S13 123°; C11-N12-S13-O14 -170°; N12-S13-C16-C17 -117°; C2 on C3 axial; C11 on C3 equatorial; C9 on C8 equatorial", "energy_above_the_lowest_kcal_per_mol": 0.26}
{"conformer": "3", "shape": "C10-C11-N12-S13 106°; C11-N12-S13-O14 169°; N12-S13-C16-C17 -121°; C2 on C3 axial; C11 on C3 equatorial; C9 on C8 equatorial", "energy_above_the_lowest_kcal_per_mol": 0.45}
{"conformer": "4", "shape": "C10-C11-N12-S13 109°; C11-N12-S13-O14 -35°; N12-S13-C16-C17 116°; C2 on C3 axial; C11 on C3 equatorial; C9 on C8 equatorial", "energy_above_the_lowest_kcal_per_mol": 0.74}